**Computed conformers (isolated molecules, atoms numbered as in the SMILES, hydrogens last, from a machine-learned potential, ±0.4 kJ/mol)**

CC[C@@H]1Cc2c(ncnc2[C@@](CN)(CO)OC)[C@H]([N+](=O)[O-])C1

conformer: shape | energy above the lowest (kJ/mol)
1: C1-C2-C3-C4 67°; N9-C10-C11-C12 1°; C10-C11-C12-N13 70°; C11-C12-N13-H34 158°; C10-C11-C14-O15 -42°; hydrogen bond O15-H···N13 2.05 Å | 0.0
2: C1-C2-C3-C4 -173°; N9-C10-C11-C12 -7°; C10-C11-C12-N13 70°; C11-C12-N13-H34 -85°; C10-C11-C14-O15 174° | 11.6
3: C1-C2-C3-C4 -171°; N9-C10-C11-C12 -97°; C10-C11-C12-N13 -168°; C11-C12-N13-H34 59°; C10-C11-C14-O15 173°; hydrogen bond N13-H···O15 2.25 Å | 14.1
4: C1-C2-C3-C4 69°; N9-C10-C11-C12 -34°; C10-C11-C12-N13 -59°; C11-C12-N13-H34 -47°; C10-C11-C14-O15 65° | 20.9
5: C1-C2-C3-C4 -173°; N9-C10-C11-C12 -25°; C10-C11-C12-N13 -179°; C11-C12-N13-H34 178°; C10-C11-C14-O15 54° | 21.6

CC[C@@H]1Cc2c[nH]nc2[C@@]1(NC)[C@@H](Cl)Oc1nnsn1

1: C1-C2-C3-C4 -63°; C9-C10-N11-C12 66°; C9-C10-C13-Cl14 59°; C10-C13-O15-C16 158°; C13-O15-C16-N17 175° | 0.0
2: C1-C2-C3-C4 -166°; C9-C10-N11-C12 65°; C9-C10-C13-Cl14 62°; C10-C13-O15-C16 158°; C13-O15-C16-N17 177° | 8.0
3: C1-C2-C3-C4 -63°; C9-C10-N11-C12 62°; C9-C10-C13-Cl14 -180°; C10-C13-O15-C16 118°; C13-O15-C16-N17 -177° | 8.5
4: C1-C2-C3-C4 -63°; C9-C10-N11-C12 -43°; C9-C10-C13-Cl14 -71°; C10-C13-O15-C16 161°; C13-O15-C16-N17 -12° | 13.0
5: C1-C2-C3-C4 57°; C9-C10-N11-C12 63°; C9-C10-C13-Cl14 -177°; C10-C13-O15-C16 103°; C13-O15-C16-N17 -176° | 14.2

CC[C@@H]1Cc2c[nH]nc2[C@]1(NC)[C@@H](Cl)Oc1nnsn1

1: C1-C2-C3-C4 -61°; C9-C10-N11-C12 -63°; C9-C10-C13-Cl14 174°; C10-C13-O15-C16 156°; C13-O15-C16-N17 -7° | 0.0
2: C1-C2-C3-C4 -72°; C9-C10-N11-C12 54°; C9-C10-C13-Cl14 -180°; C10-C13-O15-C16 153°; C13-O15-C16-N17 -179° | 2.2
3: C1-C2-C3-C4 -167°; C9-C10-N11-C12 52°; C9-C10-C13-Cl14 60°; C10-C13-O15-C16 156°; C13-O15-C16-N17 175° | 2.6
4: C1-C2-C3-C4 -73°; C9-C10-N11-C12 -177°; C9-C10-C13-Cl14 73°; C10-C13-O15-C16 164°; C13-O15-C16-N17 -15° | 4.2
5: C1-C2-C3-C4 -69°; C9-C10-N11-C12 -54°; C9-C10-C13-Cl14 64°; C10-C13-O15-C16 160°; C13-O15-C16-N17 174° | 4.4

CC[C@@H]1Cc2c[nH]nc2[C@]1(NC)[C@H](Cl)Oc1nnsn1

1: C1-C2-C3-C4 -60°; C9-C10-N11-C12 46°; C9-C10-C13-Cl14 -60°; C10-C13-O15-C16 -155°; C13-O15-C16-N17 -180° | 0.0
2: C1-C2-C3-C4 -70°; C9-C10-N11-C12 -60°; C9-C10-C13-Cl14 -177°; C10-C13-O15-C16 -150°; C13-O15-C16-N17 -179° | 4.3
3: C1-C2-C3-C4 -60°; C9-C10-N11-C12 -64°; C9-C10-C13-Cl14 -58°; C10-C13-O15-C16 -156°; C13-O15-C16-N17 -173° | 6.5
4: C1-C2-C3-C4 -161°; C9-C10-N11-C12 46°; C9-C10-C13-Cl14 -61°; C10-C13-O15-C16 -156°; C13-O15-C16-N17 2° | 8.2
5: C1-C2-C3-C4 -60°; C9-C10-N11-C12 -49°; C9-C10-C13-Cl14 -55°; C10-C13-O15-C16 -117°; C13-O15-C16-N17 -7° | 14.4

CC[C@@H]1Cc2ccsc2C1

conformer: shape; energy above the lowest (kJ/mol)
1: C1-C2-C3-C4 -177°; 0.0
2: C1-C2-C3-C4 -62°; 0.0
3: C1-C2-C3-C4 -173°; 2.4
4: C1-C2-C3-C4 59°; 2.7
5: C1-C2-C3-C4 62°; 5.7

CC[C@@H]1Cc2nc(O)cnc2[C@@](C#N)(C=O)S1

conformer: shape | energy above the lowest (kJ/mol)
1: C1-C2-C3-C4 -62°; N6-C7-O8-H26 0°; C11-C12-C15-O16 24° | 0.0
2: C1-C2-C3-C4 -171°; N6-C7-O8-H26 -1°; C11-C12-C15-O16 112° | 10.0
3: C1-C2-C3-C4 -176°; N6-C7-O8-H26 -1°; C11-C12-C15-O16 -132° | 10.2
4: C1-C2-C3-C4 54°; N6-C7-O8-H26 -1°; C11-C12-C15-O16 -131° | 12.2
5: C1-C2-C3-C4 63°; N6-C7-O8-H26 0°; C11-C12-C15-O16 112° | 13.8